# Dissociation curves, computed (isolated molecules, molecules kept rigid in the shapes that they have in contact, zero with the same shapes far apart, ±0.1 kcal/mol)

## CO[C@@](C)(O)[SiH3] and dimethyl sulfide (CSC), H···S

| distance (Å) | energy (kcal/mol) |
| --- | --- |
| 1.99 | -3.1 |
| 2.19 | -6.6 |
| 2.39 | -7.4 |
| 2.59 | -7.0 |
| 2.79 | -6.1 |
| 3.09 | -4.6 |
| 3.39 | -3.4 |
| 3.89 | -2.0 |
| 4.39 | -1.2 |
| 5.39 | -0.5 |
| 6.39 | -0.2 |
| 8.39 | -0.1 |

## formaldehyde (C=O) and ethylene oxide (C1CO1), C···O

| distance (Å) | energy (kcal/mol) |
| --- | --- |
| 2.26 | -2.0 |
| 2.46 | -4.5 |
| 2.66 | -5.0 |
| 2.86 | -4.7 |
| 3.06 | -4.1 |
| 3.36 | -3.1 |
| 3.66 | -2.3 |
| 4.16 | -1.4 |
| 4.66 | -0.9 |
| 5.66 | -0.5 |
| 6.66 | -0.3 |
| 8.66 | -0.1 |